## Reaction energies, calculated (gas phase, 298.15 K, from a machine-learned potential, ±0.6 kcal/mol)

reaction	type	reaction enthalpy (kcal/mol)
CS(=O)C1CCCC1=O + C#N = CS(=O)C1CCCC1(O)C#N	addition of hydrogen cyanide to the carbonyl group	-11.0
CS(=O)C1CCCC1=O + CN = CN=C1CCCC1S(C)=O + O	imine formation with methylamine	-2.7
CS(=O)C1CCCC1=O + ClCl = CS(=O)C1CCC(Cl)C1=O + Cl	chlorination of a saturated carbon	-27.3
CS(=O)C1CCCC1=O + NO = CS(=O)C1CCCC1=NO + O	oxime formation	-11.6
N#CC=CCCN + O = N#CC(O)CCCN	addition of water to the C=C bond	-10.4
N#CC=CCCN + Cl = N#CC(Cl)CCCN	addition of hydrogen chloride to the C=C bond	-8.8
N#CC=CCCN + ClCl = N#CC=CCC(N)Cl + Cl	chlorination of a saturated carbon	-34.9
N#CC=CCCN + Br = N#CCC(Br)CCN	addition of hydrogen bromide to the C=C bond	-15.8
CNC1CCCCCC1 + ClCl = CNC1CCCC(Cl)CC1 + Cl	chlorination of a saturated carbon	-32.3
CNC1CCCCCC1 + ClCl = CNC1CCCCCC1Cl + Cl	chlorination of a saturated carbon	-32.6
CC(C)C1CC1C=CF + [H][H] = CC(C)C1CC1CCF	hydrogenation of the C=C bond	-28.1
CC(C)C1CC1C=CF + Br = CC(C)C1CC1CC(F)Br	addition of hydrogen bromide to the C=C bond	-16.9
CC(C)C1CC1C=CF + ClCl = CC(C)(Cl)C1CC1C=CF + Cl	chlorination of a saturated carbon	-32.1
CC(C)C1CC1C=CF + BrBr = CC(C)C1CC1C(Br)C(F)Br	addition of bromine to the C=C bond	-26.4
C=C(CCl)C1CC1 + O = OCC(CCl)C1CC1	addition of water to the C=C bond	-8.5
C=C(CCl)C1CC1 + [H][H] = CC(CCl)C1CC1	hydrogenation of the C=C bond	-30.0
C=C(CCl)C1CC1 + C = C=CCCl + CC1CC1	exchange of groups with methane	6.5
C=C(CCl)C1CC1 + ClCl = C=C(CCl)C1CC1Cl + Cl	chlorination of a saturated carbon	-28.1
NCN=CCCO + ClCl = NCN=CCC(O)Cl + Cl	chlorination of a saturated carbon	-34.0
NCN=CCCO + ClCl = NC(Cl)N=CCCO + Cl	chlorination of a saturated carbon	-33.6
NCN=CCCO = C=CC=NCN + O	loss of water	8.6
NCN=CCCO + C = CC=NCN + CCO	exchange of groups with methane	5.3
CC + ClCl = CCCl + Cl	chlorination of a saturated carbon	-28.8